Bond dissociation enthalpies, computed (isolated molecules, 298.15 K, ±1.9 kJ/mol)

**COCC=NCO**

bond  radicals formed     bond dissociation enthalpy (kJ/mol)
C-O   [CH3] + [O]CC=NCO   346.4
C-O   C[O] + [CH2]C=NCO   304.9
C-C   [CH2]OC + [CH]=NCO  359.4
C-N   COCC=[N] + [CH2]O   311.6
C-O   [CH2]N=CCOC + [OH]  355.3
C-H   [CH2]OCC=NCO + [H]  403.7
C-H   CO[CH]C=NCO + [H]   342.7
C-H   COC[C]=NCO + [H]    407.1
C-H   COCC=N[CH]O + [H]   325.5
O-H   COCC=NC[O] + [H]    436.5

**COCC=NCOC**

bond  radicals formed      bond dissociation enthalpy (kJ/mol)
C-O   [CH3] + COCN=CC[O]   348.9
C-O   C[O] + [CH2]C=NCOC   305.3
C-C   [CH2]OC + [CH]=NCOC  359.8
C-N   COCC=[N] + [CH2]OC   309.9
C-O   [CH2]N=CCOC + C[O]   318.6
C-O   COCC=NC[O] + [CH3]   345.8
C-H   [CH2]OCC=NCOC + [H]  402.3
C-H   CO[CH]C=NCOC + [H]   345.6
C-H   COC[C]=NCOC + [H]    408.6
C-H   CO[CH]N=CCOC + [H]   328.4
C-H   [CH2]OCN=CCOC + [H]  404.5

**COCC=NC[N+](=O)[O-]**

bond  radicals formed                bond dissociation enthalpy (kJ/mol)
C-O   [CH3] + [O]CC=NC[N+](=O)[O-]   353.3
C-O   C[O] + [CH2]C=NC[N+](=O)[O-]   307.5
C-C   [CH2]OC + [CH]=NC[N+](=O)[O-]  366.5
C-N   COCC=[N] + [CH2][N+](=O)[O-]   307.3
C-H   [CH2]OCC=NC[N+](=O)[O-] + [H]  406.1
C-H   CO[CH]C=NC[N+](=O)[O-] + [H]   339.4
C-H   COC[C]=NC[N+](=O)[O-] + [H]    409.2
C-H   COCC=N[CH][N+](=O)[O-] + [H]   362.6
C-N   [CH2]N=CCOC + O=[N+][O-]       199.0

**COCN=CCBr**

bond  radicals formed      bond dissociation enthalpy (kJ/mol)
C-O   [CH3] + [O]CN=CCBr   346.7
C-O   C[O] + [CH2]N=CCBr   315.7
C-N   [CH2]OC + [N]=CCBr   318.5
C-C   [CH]=NCOC + [CH2]Br  376.5
C-Br  [CH2]C=NCOC + [Br]   247.1
C-H   [CH2]OCN=CCBr + [H]  405.3
C-H   CO[CH]N=CCBr + [H]   330.2
C-H   COCN=[C]CBr + [H]    417.2
C-H   COCN=C[CH]Br + [H]   371.0

**COCN=CCC#N**

bond  radicals formed       bond dissociation enthalpy (kJ/mol)
C-O   [CH3] + N#CCC=NC[O]   348.4
C-O   C[O] + [CH2]N=CCC#N   321.2
C-N   [CH2]OC + [N]=CCC#N   321.3
C-C   [CH]=NCOC + [CH2]C#N  347.0
C-C   [CH2]C=NCOC + [C]#N   453.5
C-H   [CH2]OCN=CCC#N + [H]  403.9
C-H   CO[CH]N=CCC#N + [H]   336.4
C-H   COCN=[C]CC#N + [H]    416.6
C-H   COCN=C[CH]C#N + [H]   353.9

**COCN=CCC(N)=O**

bond  radicals formed          bond dissociation enthalpy (kJ/mol)
C-O   [CH3] + NC(=O)CC=NC[O]   347.0
C-O   C[O] + [CH2]N=CCC(N)=O   319.7
C-N   [CH2]OC + [N]=CCC(N)=O   319.5
C-C   [CH]=NCOC + [CH2]C(N)=O  371.3
C-C   [CH2]C=NCOC + N[C]=O     324.0
C-N   COCN=CC[C]=O + [NH2]     424.7
C-H   [CH2]OCN=CCC(N)=O + [H]  403.5
C-H   CO[CH]N=CCC(N)=O + [H]   331.8
C-H   COCN=[C]CC(N)=O + [H]    407.2
C-H   COCN=C[CH]C(N)=O + [H]   359.4
N-H   COCN=CCC([NH])=O + [H]   477.7